Bonds broken and formed, calculated (isolated molecules, 298.15 K, bond dissociation enthalpies in kcal/mol, ±0.6 kcal/mol)

CC(=O)NCC=NCNC(C)=O + hydrogen fluoride, F → CC(=O)NCC=NCF + acetamide, CC(N)=O: ΔH 5.8 kcal/mol
  broken: C-N in CC(=O)NCC=NCNC(C)=O 86.3, F-H in hydrogen fluoride, F 136.3
  formed: C-F in CC(=O)NCC=NCF 105.2, N-H in acetamide, CC(N)=O 111.6